Computed enthalpies of homolysis of N#Cc1ocnc1CO (isolated molecules, 298.15 K, ±0.5 kcal/mol)

bond: radicals formed, enthalpy of homolysis (kcal/mol)
C-C: [C]#N + OCc1[c]ocn1, 138.9
C-H: N#Cc1o[c]nc1CO + [H] (hydrogen atom), 119.7
C-C: N#Cc1[c]nco1 + [CH2]O, 108.6
O-H: N#Cc1ocnc1C[O] + [H] (hydrogen atom), 107.0
C-O: [CH2]c1ncoc1C#N + [OH] (hydroxyl radical), 80.4
C-H: N#Cc1ocnc1[CH]O + [H] (hydrogen atom), 80.1